**Geometry (calculated, gas phase, Å, at the energy minimum)**

CC[C@]12OCCC[C@H]1SCC[C@H]2C(F)F, C11H18F2OS:

Rotational constants (GHz): 0.738, 0.469, 0.400

33
C11H18F2OS
C -1.923 -0.560 1.863
C -1.445 -0.894 0.453
C -0.226 -0.095 -0.067
O -0.129 -0.235 -1.479
C 0.107 -1.560 -1.938
C 1.387 -2.137 -1.365
C 1.378 -2.049 0.159
C 1.056 -0.623 0.623
S 2.571 0.329 0.295
C 1.981 2.011 0.545
C 0.740 2.284 -0.279
C -0.422 1.411 0.186
C -1.721 1.948 -0.391
F -2.022 3.125 0.240
F -1.608 2.239 -1.709
H -2.709 -1.252 2.159
H -1.120 -0.647 2.595
H -2.331 0.447 1.939
H -2.258 -0.746 -0.261
H -1.218 -1.957 0.415
H -0.747 -2.203 -1.699
H 0.165 -1.477 -3.021
H 2.233 -1.578 -1.760
H 1.491 -3.175 -1.684
H 2.346 -2.346 0.565
H 0.644 -2.743 0.571
H 0.889 -0.616 1.702
H 1.792 2.188 1.606
H 2.807 2.652 0.241
H 0.941 2.098 -1.333
H 0.452 3.331 -0.167
H -0.521 1.537 1.267
H -2.580 1.294 -0.269

CC[C@]12OCCC[C@H]1SCC[C@@H]2C(F)F, C11H18F2OS:

Rotational constants (GHz): 0.753, 0.527, 0.393

33
C11H18F2OS
C 2.530 -1.018 -0.662
C 1.575 -0.602 0.451
C 0.222 -0.053 -0.045
O 0.428 1.010 -0.976
C 1.080 2.157 -0.449
C 0.327 2.753 0.726
C 0.065 1.690 1.788
C -0.588 0.445 1.174
S -2.302 0.941 0.818
C -2.872 -0.417 -0.220
C -1.903 -0.681 -1.358
C -0.510 -1.112 -0.900
C -0.500 -2.496 -0.280
F -1.080 -2.519 0.957
F -1.212 -3.358 -1.055
H 2.174 -1.884 -1.219
H 3.502 -1.277 -0.245
H 2.666 -0.206 -1.373
H 1.387 -1.431 1.135
H 2.065 0.159 1.055
H 1.130 2.858 -1.279
H 2.107 1.910 -0.160
H -0.620 3.158 0.371
H 0.908 3.576 1.146
H -0.586 2.083 2.570
H 0.999 1.408 2.276
H -0.615 -0.356 1.912
H -3.046 -1.306 0.382
H -3.831 -0.081 -0.613
H -2.309 -1.454 -2.011
H -1.788 0.229 -1.945
H 0.101 -1.213 -1.801
H 0.498 -2.916 -0.171